# Electron affinities of radicals, calculated (gas phase, 298.15 K, ±0.5 kcal/mol)

| radical | anion | electron affinity (kcal/mol) |
| --- | --- | --- |
| [NH]CCN=CCCl | [NH-]CCN=CCCl | 28.5 |
| N#C[C]1CCN(C=O)C1 | N#C[C-]1CCN(C=O)C1 | 42.4 |
| OCCC1=CN=N[N]1 | OCCc1cnn[n-]1 | 81.7 |